## Bond lengths and angles, calculated (gas phase, atoms numbered as in the SMILES, hydrogens last)

### CC(C)[C@H](O)C(=O)C[S@@](C)=O

{"bond": "C1-C2", "length_angstrom": 1.523}
{"bond": "C2-C3", "length_angstrom": 1.524}
{"bond": "C2-C4", "length_angstrom": 1.531}
{"bond": "C4-O5", "length_angstrom": 1.408}
{"bond": "C4-C6", "length_angstrom": 1.527}
{"bond": "C6=O7", "length_angstrom": 1.211}
{"bond": "C6-C8", "length_angstrom": 1.518}
{"bond": "C8-S9", "length_angstrom": 1.819}
{"bond": "S9-C10", "length_angstrom": 1.791}
{"bond": "S9=O11", "length_angstrom": 1.492}
{"bond": "C1-H12", "length_angstrom": 1.090}
{"bond": "C1-H13", "length_angstrom": 1.089}
{"bond": "C1-H14", "length_angstrom": 1.090}
{"bond": "C2-H15", "length_angstrom": 1.092}
{"bond": "C3-H16", "length_angstrom": 1.090}
{"bond": "C3-H17", "length_angstrom": 1.090}
{"bond": "C3-H18", "length_angstrom": 1.089}
{"bond": "C4-H19", "length_angstrom": 1.097}
{"bond": "O5-H20", "length_angstrom": 0.972}
{"bond": "C8-H21", "length_angstrom": 1.088}
{"bond": "C8-H22", "length_angstrom": 1.089}
{"bond": "C10-H23", "length_angstrom": 1.087}
{"bond": "C10-H24", "length_angstrom": 1.087}
{"bond": "C10-H25", "length_angstrom": 1.088}

{"angle": "C1-C2-C3", "value_degrees": 110.9}
{"angle": "C1-C2-C4", "value_degrees": 109.6}
{"angle": "C3-C2-C4", "value_degrees": 112.1}
{"angle": "C2-C4-O5", "value_degrees": 114.0}
{"angle": "C2-C4-C6", "value_degrees": 112.3}
{"angle": "O5-C4-C6", "value_degrees": 111.8}
{"angle": "C4-C6-O7", "value_degrees": 122.6}
{"angle": "C4-C6-C8", "value_degrees": 117.2}
{"angle": "O7-C6-C8", "value_degrees": 120.2}
{"angle": "C6-C8-S9", "value_degrees": 111.8}
{"angle": "C8-S9-C10", "value_degrees": 98.2}
{"angle": "C8-S9-O11", "value_degrees": 106.9}
{"angle": "C10-S9-O11", "value_degrees": 106.2}

### COC(=O)N(N)c1ccc(OC(F)(F)F)o1

{"bond": "C1-O2", "length_angstrom": 1.432}
{"bond": "O2-C3", "length_angstrom": 1.336}
{"bond": "C3=O4", "length_angstrom": 1.206}
{"bond": "C3-N5", "length_angstrom": 1.381}
{"bond": "N5-N6", "length_angstrom": 1.413}
{"bond": "N5-C7", "length_angstrom": 1.386}
{"bond": "C7:C8", "length_angstrom": 1.352}
{"bond": "C8:C9", "length_angstrom": 1.433}
{"bond": "C9:C10", "length_angstrom": 1.351}
{"bond": "C10-O11", "length_angstrom": 1.361}
{"bond": "O11-C12", "length_angstrom": 1.361}
{"bond": "C12-F13", "length_angstrom": 1.329}
{"bond": "C12-F14", "length_angstrom": 1.327}
{"bond": "C12-F15", "length_angstrom": 1.316}
{"bond": "C10:O16", "length_angstrom": 1.345}
{"bond": "O16:C7", "length_angstrom": 1.373}
{"bond": "C1-H17", "length_angstrom": 1.086}
{"bond": "C1-H18", "length_angstrom": 1.086}
{"bond": "C1-H19", "length_angstrom": 1.083}
{"bond": "N6-H20", "length_angstrom": 1.012}
{"bond": "N6-H21", "length_angstrom": 1.014}
{"bond": "C8-H22", "length_angstrom": 1.075}
{"bond": "C9-H23", "length_angstrom": 1.074}

{"angle": "C1-O2-C3", "value_degrees": 113.8}
{"angle": "O2-C3-O4", "value_degrees": 125.5}
{"angle": "O2-C3-N5", "value_degrees": 111.1}
{"angle": "O4-C3-N5", "value_degrees": 123.4}
{"angle": "C3-N5-N6", "value_degrees": 117.9}
{"angle": "C3-N5-C7", "value_degrees": 122.0}
{"angle": "N6-N5-C7", "value_degrees": 116.5}
{"angle": "N5-C7-C8", "value_degrees": 132.5}
{"angle": "N5-C7-O16", "value_degrees": 116.9}
{"angle": "C8-C7-O16", "value_degrees": 110.6}
{"angle": "C7-C8-C9", "value_degrees": 106.5}
{"angle": "C8-C9-C10", "value_degrees": 104.9}
{"angle": "C9-C10-O11", "value_degrees": 132.2}
{"angle": "C9-C10-O16", "value_degrees": 112.6}

### CC(=O)O[C@H](CCCl)C(=O)O

{"bond": "C1-C2", "length_angstrom": 1.496}
{"bond": "C2=O3", "length_angstrom": 1.201}
{"bond": "C2-O4", "length_angstrom": 1.357}
{"bond": "O4-C5", "length_angstrom": 1.420}
{"bond": "C5-C6", "length_angstrom": 1.519}
{"bond": "C6-C7", "length_angstrom": 1.514}
{"bond": "C7-Cl8", "length_angstrom": 1.787}
{"bond": "C5-C9", "length_angstrom": 1.516}
{"bond": "C9=O10", "length_angstrom": 1.199}
{"bond": "C9-O11", "length_angstrom": 1.344}
{"bond": "C1-H12", "length_angstrom": 1.088}
{"bond": "C1-H13", "length_angstrom": 1.088}
{"bond": "C1-H14", "length_angstrom": 1.084}
{"bond": "C5-H15", "length_angstrom": 1.089}
{"bond": "C6-H16", "length_angstrom": 1.092}
{"bond": "C6-H17", "length_angstrom": 1.089}
{"bond": "C7-H18", "length_angstrom": 1.085}
{"bond": "C7-H19", "length_angstrom": 1.085}
{"bond": "O11-H20", "length_angstrom": 0.966}

{"angle": "C1-C2-O3", "value_degrees": 126.4}
{"angle": "C1-C2-O4", "value_degrees": 110.9}
{"angle": "O3-C2-O4", "value_degrees": 122.7}
{"angle": "C2-O4-C5", "value_degrees": 114.5}
{"angle": "O4-C5-C6", "value_degrees": 107.3}
{"angle": "O4-C5-C9", "value_degrees": 109.8}
{"angle": "C6-C5-C9", "value_degrees": 110.2}
{"angle": "C5-C6-C7", "value_degrees": 112.9}
{"angle": "C6-C7-Cl8", "value_degrees": 111.5}
{"angle": "C5-C9-O10", "value_degrees": 125.5}
{"angle": "C5-C9-O11", "value_degrees": 110.4}
{"angle": "O10-C9-O11", "value_degrees": 124.1}

### CSc1c[nH]c(N)n1

{"bond": "C1-S2", "length_angstrom": 1.805}
{"bond": "S2-C3", "length_angstrom": 1.745}
{"bond": "C3:C4", "length_angstrom": 1.363}
{"bond": "C4:N5", "length_angstrom": 1.386}
{"bond": "N5:C6", "length_angstrom": 1.359}
{"bond": "C6-N7", "length_angstrom": 1.390}
{"bond": "C6:N8", "length_angstrom": 1.307}
{"bond": "N8:C3", "length_angstrom": 1.389}
{"bond": "C1-H9", "length_angstrom": 1.086}
{"bond": "C1-H10", "length_angstrom": 1.087}
{"bond": "C1-H11", "length_angstrom": 1.087}
{"bond": "C4-H12", "length_angstrom": 1.073}
{"bond": "N5-H13", "length_angstrom": 1.003}
{"bond": "N7-H14", "length_angstrom": 1.009}
{"bond": "N7-H15", "length_angstrom": 1.009}

{"angle": "C1-S2-C3", "value_degrees": 99.1}
{"angle": "S2-C3-C4", "value_degrees": 126.5}
{"angle": "S2-C3-N8", "value_degrees": 122.7}
{"angle": "C4-C3-N8", "value_degrees": 110.6}
{"angle": "C3-C4-N5", "value_degrees": 105.2}
{"angle": "C4-N5-C6", "value_degrees": 106.8}
{"angle": "N5-C6-N7", "value_degrees": 121.6}
{"angle": "N5-C6-N8", "value_degrees": 112.5}
{"angle": "N7-C6-N8", "value_degrees": 125.8}
{"angle": "C6-N8-C3", "value_degrees": 104.9}

### N#C[C@H](C[C@@H]1CO1)c1ccc(Cl)cc1

{"bond": "N1#C2", "length_angstrom": 1.156}
{"bond": "C2-C3", "length_angstrom": 1.467}
{"bond": "C3-C4", "length_angstrom": 1.541}
{"bond": "C4-C5", "length_angstrom": 1.499}
{"bond": "C5-C6", "length_angstrom": 1.460}
{"bond": "C6-O7", "length_angstrom": 1.431}
{"bond": "C3-C8", "length_angstrom": 1.514}
{"bond": "C8:C9", "length_angstrom": 1.394}
{"bond": "C9:C10", "length_angstrom": 1.388}
{"bond": "C10:C11", "length_angstrom": 1.389}
{"bond": "C11-Cl12", "length_angstrom": 1.730}
{"bond": "C11:C13", "length_angstrom": 1.387}
{"bond": "C13:C14", "length_angstrom": 1.391}
{"bond": "O7-C5", "length_angstrom": 1.432}
{"bond": "C14:C8", "length_angstrom": 1.392}
{"bond": "C3-H15", "length_angstrom": 1.092}
{"bond": "C4-H16", "length_angstrom": 1.090}
{"bond": "C4-H17", "length_angstrom": 1.092}
{"bond": "C5-H18", "length_angstrom": 1.085}
{"bond": "C6-H19", "length_angstrom": 1.083}
{"bond": "C6-H20", "length_angstrom": 1.082}
{"bond": "C9-H21", "length_angstrom": 1.083}
{"bond": "C10-H22", "length_angstrom": 1.080}
{"bond": "C13-H23", "length_angstrom": 1.080}
{"bond": "C14-H24", "length_angstrom": 1.082}

{"angle": "N1-C2-C3", "value_degrees": 177.6}
{"angle": "C2-C3-C4", "value_degrees": 109.7}
{"angle": "C2-C3-C8", "value_degrees": 111.8}
{"angle": "C4-C3-C8", "value_degrees": 111.1}
{"angle": "C3-C4-C5", "value_degrees": 111.8}
{"angle": "C4-C5-C6", "value_degrees": 121.2}
{"angle": "C4-C5-O7", "value_degrees": 114.5}
{"angle": "C6-C5-O7", "value_degrees": 59.3}
{"angle": "C5-C6-O7", "value_degrees": 59.4}
{"angle": "C6-O7-C5", "value_degrees": 61.3}
{"angle": "C3-C8-C9", "value_degrees": 118.6}
{"angle": "C3-C8-C14", "value_degrees": 122.1}
{"angle": "C9-C8-C14", "value_degrees": 119.2}
{"angle": "C8-C9-C10", "value_degrees": 120.9}

### C=C(C)[C@H](CN)Cc1ccc(C(F)(F)F)cc1

{"bond": "C1=C2", "length_angstrom": 1.336}
{"bond": "C2-C3", "length_angstrom": 1.502}
{"bond": "C2-C4", "length_angstrom": 1.512}
{"bond": "C4-C5", "length_angstrom": 1.535}
{"bond": "C5-N6", "length_angstrom": 1.460}
{"bond": "C4-C7", "length_angstrom": 1.535}
{"bond": "C7-C8", "length_angstrom": 1.503}
{"bond": "C8:C9", "length_angstrom": 1.395}
{"bond": "C9:C10", "length_angstrom": 1.389}
{"bond": "C10:C11", "length_angstrom": 1.391}
{"bond": "C11-C12", "length_angstrom": 1.498}
{"bond": "C12-F13", "length_angstrom": 1.343}
{"bond": "C12-F14", "length_angstrom": 1.338}
{"bond": "C12-F15", "length_angstrom": 1.338}
{"bond": "C11:C16", "length_angstrom": 1.390}
{"bond": "C16:C17", "length_angstrom": 1.389}
{"bond": "C17:C8", "length_angstrom": 1.395}
{"bond": "C1-H18", "length_angstrom": 1.080}
{"bond": "C1-H19", "length_angstrom": 1.082}
{"bond": "C3-H20", "length_angstrom": 1.091}
{"bond": "C3-H21", "length_angstrom": 1.091}
{"bond": "C3-H22", "length_angstrom": 1.088}
{"bond": "C4-H23", "length_angstrom": 1.096}
{"bond": "C5-H24", "length_angstrom": 1.095}
{"bond": "C5-H25", "length_angstrom": 1.090}
{"bond": "N6-H26", "length_angstrom": 1.013}
{"bond": "N6-H27", "length_angstrom": 1.011}
{"bond": "C7-H28", "length_angstrom": 1.089}
{"bond": "C7-H29", "length_angstrom": 1.091}
{"bond": "C9-H30", "length_angstrom": 1.083}
{"bond": "C10-H31", "length_angstrom": 1.080}
{"bond": "C16-H32", "length_angstrom": 1.081}
{"bond": "C17-H33", "length_angstrom": 1.082}

{"angle": "C1-C2-C3", "value_degrees": 121.1}
{"angle": "C1-C2-C4", "value_degrees": 123.4}
{"angle": "C3-C2-C4", "value_degrees": 115.5}
{"angle": "C2-C4-C5", "value_degrees": 110.2}
{"angle": "C2-C4-C7", "value_degrees": 113.5}
{"angle": "C5-C4-C7", "value_degrees": 111.5}
{"angle": "C4-C5-N6", "value_degrees": 110.6}
{"angle": "C4-C7-C8", "value_degrees": 112.0}
{"angle": "C7-C8-C9", "value_degrees": 120.5}
{"angle": "C7-C8-C17", "value_degrees": 120.9}
{"angle": "C9-C8-C17", "value_degrees": 118.6}
{"angle": "C8-C9-C10", "value_degrees": 121.0}
{"angle": "C9-C10-C11", "value_degrees": 119.6}
{"angle": "C10-C11-C12", "value_degrees": 119.9}